Enthalpies of isomers (computed, gas phase, 298.15 K):

C14H21F3OS (±0.013 eV):

{"isomer": "FC(F)(F)O[C@H]1CC[C@@H]2SC[C@H]3CCCC[C@@H]3[C@@H]2C1", "delta_h_relative_to_the_lowest_isomer_listed_ev": 0.146}
{"isomer": "FC(F)(F)O[C@H]1CC[C@H]2SC[C@@H]3CCCC[C@@H]3[C@@H]2C1", "delta_h_relative_to_the_lowest_isomer_listed_ev": 0.000}
{"isomer": "FC(F)(F)O[C@H]1CC[C@H]2SC[C@@H]3CCCC[C@@H]3[C@H]2C1", "delta_h_relative_to_the_lowest_isomer_listed_ev": 0.001}
{"isomer": "FC(F)(F)O[C@H]1CC[C@H]2SC[C@H]3CCCC[C@H]3[C@@H]2C1", "delta_h_relative_to_the_lowest_isomer_listed_ev": 0.254}

C7H9F3O3S (±0.01 eV):

{"isomer": "CS(=O)(=O)[C@H]1C[C@H]1/C=C/OC(F)(F)F", "delta_h_relative_to_the_lowest_isomer_listed_ev": 0.047}
{"isomer": "CS(=O)(=O)[C@H]1C[C@H]1/C=C\\OC(F)(F)F", "delta_h_relative_to_the_lowest_isomer_listed_ev": 0.000}
{"isomer": "CS(=O)(=O)[C@H]1C[C@@H]1/C=C\\OC(F)(F)F", "delta_h_relative_to_the_lowest_isomer_listed_ev": 0.000}
{"isomer": "CS(=O)(=O)[C@H]1C[C@@H]1/C=C/OC(F)(F)F", "delta_h_relative_to_the_lowest_isomer_listed_ev": 0.039}

C8H11NSi (±0.02 eV):

{"isomer": "C=CCc1ncccc1[SiH3]", "delta_h_relative_to_the_lowest_isomer_listed_ev": 0.000}
{"isomer": "[SiH3]c1ncccc1C1CC1", "delta_h_relative_to_the_lowest_isomer_listed_ev": 0.383}

C5H8BNO5 (±0.01 eV):

{"isomer": "C=C(CO/C=C\\B(O)O)[N+](=O)[O-]", "delta_h_relative_to_the_lowest_isomer_listed_ev": 0.030}
{"isomer": "C=C(CO/C=C/B(O)O)[N+](=O)[O-]", "delta_h_relative_to_the_lowest_isomer_listed_ev": 0.000}

C8H17BN2O2 (±0.02 eV):

{"isomer": "NC[C@H]1C[C@H]2NCC[C@@]2(B(O)O)C1", "delta_h_relative_to_the_lowest_isomer_listed_ev": 0.216}
{"isomer": "OB(O)[C@H]1NCN[C@@H]2CCCC[C@H]21", "delta_h_relative_to_the_lowest_isomer_listed_ev": 0.000}

C12H16ClN (±0.01 eV):

{"isomer": "Nc1ccc([C@H]2CC[C@@H](CCl)C2)cc1", "delta_h_relative_to_the_lowest_isomer_listed_ev": 0.000}
{"isomer": "Nc1ccc([C@H]2CC[C@H](CCl)C2)cc1", "delta_h_relative_to_the_lowest_isomer_listed_ev": 0.010}

C10H16OSi (±0.01 eV):

{"isomer": "C#CC(=C)CO/C=C\\[Si](C)(C)C", "delta_h_relative_to_the_lowest_isomer_listed_ev": 0.033}
{"isomer": "C#CC(=C)CO/C=C/[Si](C)(C)C", "delta_h_relative_to_the_lowest_isomer_listed_ev": 0.000}

C11H12N2O (±0.03 eV):

{"isomer": "N#CCC(=O)NCCc1ccccc1", "delta_h_relative_to_the_lowest_isomer_listed_ev": 0.041}
{"isomer": "C#Cc1cc(C(C)(C)C)nc(C=O)n1", "delta_h_relative_to_the_lowest_isomer_listed_ev": 2.240}
{"isomer": "N[C@H]1OCC[C@H]1C#Cc1ccccn1", "delta_h_relative_to_the_lowest_isomer_listed_ev": 2.302}
{"isomer": "CC(=O)N/C=C\\C=N\\c1ccccc1", "delta_h_relative_to_the_lowest_isomer_listed_ev": 0.401}
{"isomer": "CCCNC(=O)c1cccc(C#N)c1", "delta_h_relative_to_the_lowest_isomer_listed_ev": 0.000}